## Proton affinities, computed (gas phase, 298.15 K, ±0.5 kcal/mol)

### OCc1nc(Cl)co1

ion formed: atom; proton affinity (kcal/mol)
OCc1[nH+]c(Cl)co1: N; 211.4

### OCc1nc(O)co1

OCc1[nH+]c(O)co1: N; 214.0
OCc1nc([OH2+])co1: O; 167.8

### OCc1ncco1

OCc1[nH+]cco1: N; 217.0

### Oc1coc(C(F)(F)F)n1

Oc1coc(C(F)(F)F)[nH+]1: N; 196.8
[OH2+]c1coc(C(F)(F)F)n1: O; 159.3

### Oc1coc(C2CC2)n1

Oc1coc(C2CC2)[nH+]1: N; 215.6
[OH2+]c1coc(C2CC2)n1: O; 172.7

### Oc1coc(Cc2ccccc2)n1

Oc1coc(Cc2ccccc2)[nH+]1: N; 218.9
[OH2+]c1coc(Cc2ccccc2)n1: O; 172.5

### Oc1coc(O)n1

Oc1coc(O)[nH+]1: N; 208.9
Oc1nc([OH2+])co1: O; 167.8
Oc1coc([OH2+])n1: O; 154.6

### Oc1coc(S)n1

Oc1coc(S)[nH+]1: N; 209.5
Oc1coc([SH2+])n1: S; 171.9
[OH2+]c1coc(S)n1: O; 168.0